Enthalpies of homolysis of CSCCCCl, calculated (gas phase, 298.15 K, ±1.8 kJ/mol)

bond: radicals formed | enthalpy of homolysis (kJ/mol)
- C-S: methyl radical ([CH3]) + [S]CCCCl | 306.4
- C-S: C[S] + [CH2]CCCl | 307.3
- C-C: [CH2]SC + [CH2]CCl | 342.7
- C-C: [CH2]CSC + [CH2]Cl | 368.8
- C-Cl: [CH2]CCSC + chlorine atom ([Cl]) | 357.4
- C-H: [CH2]SCCCCl + hydrogen atom ([H]) | 390.2
- C-H: CS[CH]CCCl + hydrogen atom ([H]) | 388.2
- C-H: CSC[CH]CCl + hydrogen atom ([H]) | 408.7
- C-H: CSCC[CH]Cl + hydrogen atom ([H]) | 410.0